Conformers of O/N=C\n1nnc(O[C@H](O)c2nnon2)n1, calculated (gas phase, atoms numbered as in the SMILES, hydrogens last, from a machine-learned potential, ±0.4 kJ/mol)

| conformer | shape | relative energy (kJ/mol) |
| --- | --- | --- |
| 1 | H17-O1-N2-C3 180°; N2-C3-N4-N5 -177°; N6-C7-O8-C9 -174°; C7-O8-C9-O10 -67°; O8-C9-O10-H20 75°; hydrogen bond O10-H···N16 2.17 Å | 0.0 |
| 2 | H17-O1-N2-C3 1°; N2-C3-N4-N5 179°; N6-C7-O8-C9 -5°; C7-O8-C9-O10 63°; O8-C9-O10-H20 -79°; hydrogen bond O1-H···N16 1.84 Å; hydrogen bond O10-H···N6 2.25 Å | 0.3 |
| 3 | H17-O1-N2-C3 -180°; N2-C3-N4-N5 177°; N6-C7-O8-C9 6°; C7-O8-C9-O10 -67°; O8-C9-O10-H20 76°; hydrogen bond O10-H···N6 2.17 Å | 0.7 |
| 4 | H17-O1-N2-C3 0°; N2-C3-N4-N5 -180°; N6-C7-O8-C9 -15°; C7-O8-C9-O10 -74°; O8-C9-O10-H20 -70°; hydrogen bond O1-H···N16 1.84 Å | 1.2 |
| 5 | H17-O1-N2-C3 178°; N2-C3-N4-N5 -178°; N6-C7-O8-C9 178°; C7-O8-C9-O10 63°; O8-C9-O10-H20 -79°; hydrogen bond O10-H···N16 2.26 Å | 2.0 |